# Conformers (calculated, gas phase, atoms numbered as in the SMILES, hydrogens last, from a machine-learned potential, ±0.4 kJ/mol)

## CC#CCC(=O)/C=C\c1ccc(OC)cc1

| conformer | shape | relative energy (kJ/mol) |
| --- | --- | --- |
| 1 | C3-C4-C5-O6 129°; C4-C5-C7-C8 -177°; C7-C8-C9-C10 178°; C11-C12-O13-C14 180° | 0.00 |
| 2 | C3-C4-C5-O6 149°; C4-C5-C7-C8 -40°; C7-C8-C9-C10 -41°; C11-C12-O13-C14 2° | 3.45 |
| 3 | C3-C4-C5-O6 -149°; C4-C5-C7-C8 40°; C7-C8-C9-C10 43°; C11-C12-O13-C14 0° | 3.50 |
| 4 | C3-C4-C5-O6 -150°; C4-C5-C7-C8 39°; C7-C8-C9-C10 42°; C11-C12-O13-C14 -1° | 3.59 |
| 5 | C3-C4-C5-O6 -142°; C4-C5-C7-C8 40°; C7-C8-C9-C10 -139°; C11-C12-O13-C14 0° | 4.59 |

## CC(=O)/C=C\B(O)O

| conformer | shape | relative energy (kJ/mol) |
| --- | --- | --- |
| 1 | C1-C2-C4-C5 -180°; C4-C5-B6-O7 1°; C5-B6-O7-H14 -1°; C5-B6-O8-H15 -180°; hydrogen bond O7-H···O3 1.72 Å | 0.00 |
| 2 | C1-C2-C4-C5 180°; C4-C5-B6-O7 1°; C5-B6-O7-H14 0°; C5-B6-O8-H15 0°; hydrogen bond O7-H···O3 1.72 Å | 15.25 |
| 3 | C1-C2-C4-C5 2°; C4-C5-B6-O7 93°; C5-B6-O7-H14 -3°; C5-B6-O8-H15 -176° | 29.31 |

## CC(=O)/C=C/C(=O)CBr

| conformer | shape | relative energy (kJ/mol) |
| --- | --- | --- |
| 1 | C1-C2-C4-C5 3°; C4-C5-C6-O7 -175°; C5-C6-C8-Br9 74° | 0.00 |
| 2 | C1-C2-C4-C5 -179°; C4-C5-C6-O7 0°; C5-C6-C8-Br9 63° | 0.11 |
| 3 | C1-C2-C4-C5 0°; C4-C5-C6-O7 1°; C5-C6-C8-Br9 61° | 0.27 |
| 4 | C1-C2-C4-C5 0°; C4-C5-C6-O7 -180°; C5-C6-C8-Br9 180° | 5.61 |
| 5 | C1-C2-C4-C5 -178°; C4-C5-C6-O7 180°; C5-C6-C8-Br9 -180° | 9.92 |